Distorted molecules: calculated forces (nN, ±0.014) and positions (pm); atoms in the order of the SMILES, hydrogens last

**C=CO[C@@H](/C=C/C(F)F)OC**

Energy above the relaxed shape: 730 zJ

atom Fx Fy Fz x y z
C1 3.272 0.049 0.201 -287.1 17.1 159.8
C2 -4.359 -2.944 7.476 -163.9 21.3 98.3
O3 0.908 -1.557 4.984 -53.5 -36.1 149.7
C4 -3.009 -5.071 -11.649 69.3 -28.0 89.5
C5 2.105 4.335 -5.004 35.1 -105.3 -61.0
C6 -7.228 -18.986 7.898 69.8 -34.7 -189.6
C7 -7.835 -0.925 4.149 49.0 -106.3 -318.9
F8 2.008 -0.849 -1.331 -45.9 -21.0 -381.8
F9 1.452 0.692 -1.322 150.9 -136.5 -393.9
O10 -1.909 -5.549 -3.069 111.3 101.5 51.2
C11 2.522 1.297 13.560 152.2 151.4 163.5
H12 0.894 0.159 -1.029 -309.3 -34.0 254.7
H13 -0.416 -0.177 -1.087 -360.8 89.4 131.4
H14 0.851 4.768 -7.100 -142.7 72.2 18.2
H15 -1.313 2.618 1.170 146.1 -101.9 126.6
H16 2.363 3.367 -0.065 -26.4 -205.7 -59.6
H17 7.300 13.683 0.104 113.7 45.3 -195.5
H18 1.872 1.008 -1.172 -15.4 -196.9 -294.7
H19 0.506 -0.012 -2.303 72.8 159.6 247.2
H20 1.412 0.842 -0.739 187.2 251.7 158.4
H21 -1.397 3.256 -3.669 224.1 75.5 233.8

**NC(=O)[C@@H]1C(=O)N[C@@H]1[C@H]1CO1**

Energy above the relaxed shape: 58 zJ

atom Fx Fy Fz x y z
N1 -1.691 0.255 -3.623 -174.9 -102.5 -150.7
C2 -2.444 4.027 2.635 -96.0 -133.2 -47.7
O3 2.612 -3.655 0.121 -35.8 -234.0 -33.5
C4 -0.303 -1.432 -0.894 -102.7 -27.6 68.2
C5 -1.037 0.914 -1.606 -120.1 118.1 28.9
O6 1.178 -0.919 1.311 -196.9 179.3 -44.4
N7 -0.169 3.104 -0.247 -8.5 151.9 98.0
C8 1.769 -1.849 -0.974 31.4 18.8 130.6
C9 -1.314 -2.600 3.583 157.5 -25.2 54.2
C10 1.979 -2.243 -3.736 194.4 31.3 -70.0
O11 0.936 0.672 1.061 257.1 76.0 46.8
H12 1.013 -1.536 0.306 -222.8 -11.0 -157.8
H13 0.196 1.726 2.136 -181.1 -169.7 -230.8
H14 0.204 -0.298 -0.312 -177.4 -57.4 142.2
H15 -0.133 -0.629 0.195 44.3 238.8 95.2
H16 -0.302 0.048 0.237 47.2 -0.7 236.2
H17 -0.471 1.740 -0.490 193.4 -127.8 81.2
H18 -1.239 1.644 -0.818 131.2 98.4 -119.8
H19 -0.779 1.028 1.110 256.9 -30.8 -138.9